## Calculated effects of one substituent (gas phase, 298.15 K, ±0.02 eV)

### Bond dissociation enthalpy

substituent	molecule	product	bond dissociation enthalpy (eV)
methoxycarbonyl	COC(=O)C(N)C(=O)NCC=O	COC(=O)[C](N)C(=O)NCC=O + [H]	3.133
nitro	NC(C(=O)NCC=O)[N+](=O)[O-]	N[C](C(=O)NCC=O)[N+](=O)[O-] + [H]	3.267
mercapto	NC(S)C(=O)NCC=O	N[C](S)C(=O)NCC=O + [H]	3.448
cyclopropyl	NC(C(=O)NCC=O)C1CC1	N[C](C(=O)NCC=O)C1CC1 + [H]	3.495
methoxy	COC(N)C(=O)NCC=O	CO[C](N)C(=O)NCC=O + [H]	3.651
trifluoromethyl	NC(C(=O)NCC=O)C(F)(F)F	N[C](C(=O)NCC=O)C(F)(F)F + [H]	3.659
acetoxy	CC(=O)OC(N)C(=O)NCC=O	CC(=O)O[C](N)C(=O)NCC=O + [H]	3.733
H	NCC(=O)NCC=O	N[CH]C(=O)NCC=O + [H]	3.752

substituent	molecule	product	bond dissociation enthalpy (eV)
H	CC(=O)NCCCC=O	CC(=O)NCC[CH]C=O + [H]	3.905
methyl	CC(=O)NCC(C)CC=O	CC(=O)NCC(C)[CH]C=O + [H]	3.909
isopropyl	CC(=O)NCC(CC=O)C(C)C	CC(=O)NCC([CH]C=O)C(C)C + [H]	3.932
dimethylamino	CC(=O)NCC(CC=O)N(C)C	CC(=O)NCC([CH]C=O)N(C)C + [H]	3.933
hydroxy	CC(=O)NCC(O)CC=O	CC(=O)NCC(O)[CH]C=O + [H]	3.975
cyano	CC(=O)NCC(C#N)CC=O	CC(=O)NCC(C#N)[CH]C=O + [H]	4.039

### Deprotonation enthalpy

substituent	molecule	product	deprotonation enthalpy (eV)
carboxy	NC1CC(=O)N(C(=O)O)C1	NC1[CH-]C(=O)N(C(=O)O)C1	14.985
hydroxy	NC1CC(=O)N(O)C1	NC1[CH-]C(=O)N(O)C1	15.577
acetamido	CC(=O)NN1CC(N)CC1=O	CC(=O)NN1CC(N)[CH-]C1=O	15.599
ethynyl	C#CN1CC(N)CC1=O	C#CN1CC(N)[CH-]C1=O	15.623
hydroxymethyl	NC1CC(=O)N(CO)C1	NC1[CH-]C(=O)N(CO)C1	15.772
amino	NC1CC(=O)N(N)C1	NC1[CH-]C(=O)N(N)C1	15.911
cyclopropyl	NC1CC(=O)N(C2CC2)C1	NC1[CH-]C(=O)N(C2CC2)C1	16.010
H	NC1CNC(=O)C1	NC1[CH-]C(=O)NC1	16.097